## Vibrations, calculated (isolated molecules, harmonic)

### NN1CCC(Cc2ccccc2)CC1, C12H18N2

Harmonic vibrations (cm^-1): 33, 48, 56, 115, 199, 232, 245, 256, 300, 350, 383, 391, 411, 422, 441, 497, 513, 598, 620, 629, 711, 759, 790, 821, 828, 840, 859, 912, 926, 952, 972, 987, 1002, 1004, 1019, 1020, 1046, 1050, 1082, 1108, 1128, 1138, 1156, 1172, 1182, 1198, 1199, 1219, 1236, 1278, 1291, 1304, 1308, 1330, 1343, 1353, 1359, 1370, 1381, 1394, 1407, 1419, 1477, 1485, 1490, 1495, 1498, 1513, 1533, 1632, 1654, 1663, 2900, 2913, 2998, 3024, 3027, 3031, 3071, 3072, 3079, 3087, 3110, 3166, 3170, 3185, 3194, 3206, 3371, 3550
Zero-point energy: 748.8 kJ/mol
Entropy at 298.15 K (vibrations below 60 cm^-1 counted as 60): 464.1 J/(mol K)
Rotational constants (GHz): 1.793, 0.307, 0.294

### NCC=S, C2H5NS

Harmonic vibrations (cm^-1): 135, 232, 246, 605, 696, 819, 923, 937, 1101, 1170, 1180, 1331, 1392, 1399, 1459, 1676, 3021, 3057, 3086, 3500, 3575
Zero-point energy: 188.7 kJ/mol
Entropy at 298.15 K (vibrations below 60 cm^-1 counted as 60): 300.8 J/(mol K)
Rotational constants (GHz): 14.075, 3.772, 3.077